Proton affinities (computed, gas phase, 298.15 K, ±0.5 kcal/mol):

**C#Cc1nc(C#N)cs1**

ion formed: atom; proton affinity (kcal/mol)
C#Cc1[nH+]c(C#N)cs1: N; 203.9
C#Cc1nc(C#[NH+])cs1: N; 190.2

**C#Cc1nc(C(C)(C)C)cs1**

C#Cc1[nH+]c(C(C)(C)C)cs1: N; 222.5

**C#Cc1nc(C(C)=O)cs1**

C#Cc1[nH+]c(C(C)=O)cs1: N; 216.1

**C#Cc1nc(C2CC2)cs1**

C#Cc1[nH+]c(C2CC2)cs1: N; 222.2

**C#Cc1nc(Cl)cs1**

C#Cc1[nH+]c(Cl)cs1: N; 211.3

**C#Cc1nc(N(C)C)cs1**

C#Cc1[nH+]c(N(C)C)cs1: N; 222.5
C#Cc1nc([NH+](C)C)cs1: N; 220.2